# Conformers (calculated, gas phase, atoms numbered as in the SMILES, hydrogens last, machine-learned potential, ±0.1 kcal/mol)

## CC(=O)N/C=C/N(C)C[N+](=O)[O-]

{"conformer": "1", "shape": "C1-C2-N4-C5 -179°; C2-N4-C5-C6 1°; C5-C6-N7-C8 3°; C6-N7-C9-N10 -79°; N7-C9-N10-O11 -3°", "energy_above_the_lowest_kcal_per_mol": 0.00}
{"conformer": "2", "shape": "C1-C2-N4-C5 177°; C2-N4-C5-C6 176°; C5-C6-N7-C8 -4°; C6-N7-C9-N10 68°; N7-C9-N10-O11 77°", "energy_above_the_lowest_kcal_per_mol": 0.28}
{"conformer": "3", "shape": "C1-C2-N4-C5 -179°; C2-N4-C5-C6 176°; C5-C6-N7-C8 -4°; C6-N7-C9-N10 71°; N7-C9-N10-O11 -93°", "energy_above_the_lowest_kcal_per_mol": 0.30}
{"conformer": "4", "shape": "C1-C2-N4-C5 -178°; C2-N4-C5-C6 0°; C5-C6-N7-C8 149°; C6-N7-C9-N10 69°; N7-C9-N10-O11 32°", "energy_above_the_lowest_kcal_per_mol": 0.69}

## CC(=O)N/C=C\N(C)C[N+](=O)[O-]

{"conformer": "1", "shape": "C1-C2-N4-C5 -178°; C2-N4-C5-C6 -178°; C5-C6-N7-C8 -142°; C6-N7-C9-N10 -126°; N7-C9-N10-O11 29°; hydrogen bond N4-H···O11 2.04 Å", "energy_above_the_lowest_kcal_per_mol": 0.00}
{"conformer": "2", "shape": "C1-C2-N4-C5 169°; C2-N4-C5-C6 175°; C5-C6-N7-C8 -46°; C6-N7-C9-N10 -84°; N7-C9-N10-O11 -3°; hydrogen bond N4-H···O11 2.11 Å", "energy_above_the_lowest_kcal_per_mol": 0.19}
{"conformer": "3", "shape": "C1-C2-N4-C5 -178°; C2-N4-C5-C6 180°; C5-C6-N7-C8 -140°; C6-N7-C9-N10 -126°; N7-C9-N10-O11 28°; hydrogen bond N4-H···O11 2.04 Å", "energy_above_the_lowest_kcal_per_mol": 0.19}
{"conformer": "4", "shape": "C1-C2-N4-C5 -179°; C2-N4-C5-C6 -177°; C5-C6-N7-C8 -143°; C6-N7-C9-N10 -126°; N7-C9-N10-O11 -154°; hydrogen bond N4-H···O12 2.04 Å", "energy_above_the_lowest_kcal_per_mol": 0.20}

## CC(=O)N/C=C\N(C)C[SiH3]

{"conformer": "1", "shape": "C1-C2-N4-C5 -179°; C2-N4-C5-C6 -180°; C5-C6-N7-C8 -122°; C6-N7-C9-Si10 -165°", "energy_above_the_lowest_kcal_per_mol": 0.00}
{"conformer": "2", "shape": "C1-C2-N4-C5 -176°; C2-N4-C5-C6 -178°; C5-C6-N7-C8 -150°; C6-N7-C9-Si10 -150°", "energy_above_the_lowest_kcal_per_mol": 0.06}
{"conformer": "3", "shape": "C1-C2-N4-C5 -2°; C2-N4-C5-C6 -178°; C5-C6-N7-C8 -114°; C6-N7-C9-Si10 -56°", "energy_above_the_lowest_kcal_per_mol": 1.19}
{"conformer": "4", "shape": "C1-C2-N4-C5 -177°; C2-N4-C5-C6 -180°; C5-C6-N7-C8 -145°; C6-N7-C9-Si10 65°", "energy_above_the_lowest_kcal_per_mol": 1.56}

## CC(=O)NCN(C)/C=C/C(N)=O

{"conformer": "1", "shape": "C1-C2-N4-C5 177°; C2-N4-C5-N6 -93°; N4-C5-N6-C7 71°; C5-N6-C8-C9 159°; C8-C9-C10-N11 180°", "energy_above_the_lowest_kcal_per_mol": 0.00}
{"conformer": "2", "shape": "C1-C2-N4-C5 -179°; C2-N4-C5-N6 95°; N4-C5-N6-C7 -70°; C5-N6-C8-C9 -159°; C8-C9-C10-N11 180°", "energy_above_the_lowest_kcal_per_mol": 0.03}
{"conformer": "3", "shape": "C1-C2-N4-C5 -178°; C2-N4-C5-N6 94°; N4-C5-N6-C7 -70°; C5-N6-C8-C9 -159°; C8-C9-C10-N11 179°", "energy_above_the_lowest_kcal_per_mol": 0.11}
{"conformer": "4", "shape": "C1-C2-N4-C5 -175°; C2-N4-C5-N6 92°; N4-C5-N6-C7 -71°; C5-N6-C8-C9 -159°; C8-C9-C10-N11 179°", "energy_above_the_lowest_kcal_per_mol": 0.12}
{"conformer": "5", "shape": "C1-C2-N4-C5 -175°; C2-N4-C5-N6 96°; N4-C5-N6-C7 -78°; C5-N6-C8-C9 10°; C8-C9-C10-N11 -178°", "energy_above_the_lowest_kcal_per_mol": 1.34}

## CC(=O)NCN(C)/C=C/CCO

{"conformer": "1", "shape": "C1-C2-N4-C5 180°; C2-N4-C5-N6 95°; N4-C5-N6-C7 -69°; C5-N6-C8-C9 -148°; C8-C9-C10-C11 -109°", "energy_above_the_lowest_kcal_per_mol": 0.00}
{"conformer": "2", "shape": "C1-C2-N4-C5 -175°; C2-N4-C5-N6 95°; N4-C5-N6-C7 -66°; C5-N6-C8-C9 -147°; C8-C9-C10-C11 104°", "energy_above_the_lowest_kcal_per_mol": 0.24}
{"conformer": "3", "shape": "C1-C2-N4-C5 179°; C2-N4-C5-N6 -106°; N4-C5-N6-C7 71°; C5-N6-C8-C9 -149°; C8-C9-C10-C11 -112°", "energy_above_the_lowest_kcal_per_mol": 1.73}
{"conformer": "4", "shape": "C1-C2-N4-C5 -178°; C2-N4-C5-N6 124°; N4-C5-N6-C7 149°; C5-N6-C8-C9 2°; C8-C9-C10-C11 -106°", "energy_above_the_lowest_kcal_per_mol": 2.35}
{"conformer": "5", "shape": "C1-C2-N4-C5 177°; C2-N4-C5-N6 -99°; N4-C5-N6-C7 70°; C5-N6-C8-C9 -9°; C8-C9-C10-C11 111°", "energy_above_the_lowest_kcal_per_mol": 2.86}

## CC(=O)NCN(C)/C=C\CCO

{"conformer": "1", "shape": "C1-C2-N4-C5 -176°; C2-N4-C5-N6 98°; N4-C5-N6-C7 -73°; C5-N6-C8-C9 9°; C8-C9-C10-C11 -110°; hydrogen bond N4-H···O12 2.03 Å", "energy_above_the_lowest_kcal_per_mol": 0.00}
{"conformer": "2", "shape": "C1-C2-N4-C5 -176°; C2-N4-C5-N6 99°; N4-C5-N6-C7 -73°; C5-N6-C8-C9 12°; C8-C9-C10-C11 -117°; hydrogen bond N4-H···O12 1.99 Å", "energy_above_the_lowest_kcal_per_mol": 1.86}
{"conformer": "3", "shape": "C1-C2-N4-C5 172°; C2-N4-C5-N6 -89°; N4-C5-N6-C7 74°; C5-N6-C8-C9 138°; C8-C9-C10-C11 -93°", "energy_above_the_lowest_kcal_per_mol": 2.69}
{"conformer": "4", "shape": "C1-C2-N4-C5 -173°; C2-N4-C5-N6 97°; N4-C5-N6-C7 -68°; C5-N6-C8-C9 -152°; C8-C9-C10-C11 -97°", "energy_above_the_lowest_kcal_per_mol": 3.16}